## Computed conformers (gas phase, atoms numbered as in the SMILES, hydrogens last, ±0.4 kJ/mol)

### CC(=O)N[C@@](N)(O)CC(F)(F)F

{"conformer": "1", "shape": "C1-C2-N4-C5 -178°; C2-N4-C5-N6 -168°; N4-C5-N6-H17 -167°; N4-C5-O7-H19 52°; N4-C5-C8-C9 -171°; hydrogen bond O7-H···O3 1.95 Å", "delta_e_kj_per_mol": 0.0}
{"conformer": "2", "shape": "C1-C2-N4-C5 172°; C2-N4-C5-N6 -72°; N4-C5-N6-H17 178°; N4-C5-O7-H19 -52°; N4-C5-C8-C9 69°; hydrogen bond O7-H···O3 1.92 Å", "delta_e_kj_per_mol": 5.1}
{"conformer": "3", "shape": "C1-C2-N4-C5 -178°; C2-N4-C5-N6 56°; N4-C5-N6-H17 -66°; N4-C5-O7-H19 -174°; N4-C5-C8-C9 176°", "delta_e_kj_per_mol": 7.8}
{"conformer": "4", "shape": "C1-C2-N4-C5 -174°; C2-N4-C5-N6 -73°; N4-C5-N6-H17 170°; N4-C5-O7-H19 -56°; N4-C5-C8-C9 -61°; hydrogen bond O7-H···O3 2.04 Å", "delta_e_kj_per_mol": 8.4}
{"conformer": "5", "shape": "C1-C2-N4-C5 -177°; C2-N4-C5-N6 -154°; N4-C5-N6-H17 -171°; N4-C5-O7-H19 39°; N4-C5-C8-C9 -59°; hydrogen bond O7-H···O3 1.80 Å", "delta_e_kj_per_mol": 9.2}

### CC(=O)N[C@@](N)(O)CCC(=O)O

{"conformer": "1", "shape": "C1-C2-N4-C5 -171°; C2-N4-C5-N6 -171°; N4-C5-N6-H17 -177°; N4-C5-O7-H19 50°; N4-C5-C8-C9 40°; hydrogen bond O7-H···O3 1.91 Å", "delta_e_kj_per_mol": 0.0}
{"conformer": "2", "shape": "C1-C2-N4-C5 -170°; C2-N4-C5-N6 -169°; N4-C5-N6-H17 -172°; N4-C5-O7-H19 49°; N4-C5-C8-C9 60°; hydrogen bond O7-H···O3 1.88 Å", "delta_e_kj_per_mol": 1.2}
{"conformer": "3", "shape": "C1-C2-N4-C5 -176°; C2-N4-C5-N6 -167°; N4-C5-N6-H17 -170°; N4-C5-O7-H19 51°; N4-C5-C8-C9 58°; hydrogen bond O7-H···O3 1.92 Å", "delta_e_kj_per_mol": 6.0}
{"conformer": "4", "shape": "C1-C2-N4-C5 -179°; C2-N4-C5-N6 -70°; N4-C5-N6-H17 60°; N4-C5-O7-H19 -56°; N4-C5-C8-C9 70°; hydrogen bond O7-H···O3 2.05 Å", "delta_e_kj_per_mol": 6.7}
{"conformer": "5", "shape": "C1-C2-N4-C5 175°; C2-N4-C5-N6 -73°; N4-C5-N6-H17 58°; N4-C5-O7-H19 -51°; N4-C5-C8-C9 -67°; hydrogen bond O7-H···O3 1.93 Å", "delta_e_kj_per_mol": 12.3}

### CC(=O)N[C@@](N)(O)CS

{"conformer": "1", "shape": "C1-C2-N4-C5 174°; C2-N4-C5-N6 -72°; N4-C5-N6-H14 54°; N4-C5-O7-H16 -53°; N4-C5-C8-S9 52°; hydrogen bond O7-H···O3 1.95 Å", "delta_e_kj_per_mol": 0.0}
{"conformer": "2", "shape": "C1-C2-N4-C5 -179°; C2-N4-C5-N6 53°; N4-C5-N6-H14 -52°; N4-C5-O7-H16 164°; N4-C5-C8-S9 -167°; hydrogen bond N6-H···O3 2.21 Å", "delta_e_kj_per_mol": 5.1}
{"conformer": "3", "shape": "C1-C2-N4-C5 173°; C2-N4-C5-N6 -71°; N4-C5-N6-H14 63°; N4-C5-O7-H16 -55°; N4-C5-C8-S9 179°; hydrogen bond O7-H···O3 1.96 Å", "delta_e_kj_per_mol": 7.7}
{"conformer": "4", "shape": "C1-C2-N4-C5 171°; C2-N4-C5-N6 62°; N4-C5-N6-H14 -66°; N4-C5-O7-H16 -159°; N4-C5-C8-S9 -55°", "delta_e_kj_per_mol": 11.5}
{"conformer": "5", "shape": "C1-C2-N4-C5 -172°; C2-N4-C5-N6 -167°; N4-C5-N6-H14 -58°; N4-C5-O7-H16 47°; N4-C5-C8-S9 64°; hydrogen bond O7-H···O3 1.89 Å", "delta_e_kj_per_mol": 11.6}

### CC(=O)N[C@@](N)(O)Cc1cccs1

{"conformer": "1", "shape": "C1-C2-N4-C5 -167°; C2-N4-C5-N6 -174°; N4-C5-N6-H18 68°; N4-C5-O7-H20 51°; N4-C5-C8-C9 44°; hydrogen bond O7-H···O3 1.93 Å", "delta_e_kj_per_mol": 0.0}
{"conformer": "2", "shape": "C1-C2-N4-C5 -174°; C2-N4-C5-N6 -167°; N4-C5-N6-H18 80°; N4-C5-O7-H20 48°; N4-C5-C8-C9 174°; hydrogen bond O7-H···O3 1.89 Å", "delta_e_kj_per_mol": 0.2}
{"conformer": "3", "shape": "C1-C2-N4-C5 -175°; C2-N4-C5-N6 -153°; N4-C5-N6-H18 75°; N4-C5-O7-H20 38°; N4-C5-C8-C9 -60°; hydrogen bond O7-H···O3 1.79 Å", "delta_e_kj_per_mol": 5.2}
{"conformer": "4", "shape": "C1-C2-N4-C5 168°; C2-N4-C5-N6 66°; N4-C5-N6-H18 -65°; N4-C5-O7-H20 -163°; N4-C5-C8-C9 -44°", "delta_e_kj_per_mol": 8.3}
{"conformer": "5", "shape": "C1-C2-N4-C5 -171°; C2-N4-C5-N6 -167°; N4-C5-N6-H18 59°; N4-C5-O7-H20 48°; N4-C5-C8-C9 65°; hydrogen bond O7-H···O3 1.90 Å", "delta_e_kj_per_mol": 8.8}

### CC(=O)NC[C@@](N)(O)C(C)(C)C

{"conformer": "1", "shape": "C1-C2-N4-C5 -173°; C2-N4-C5-C6 -80°; N4-C5-C6-N7 -45°; C5-C6-N7-H19 177°; C5-C6-O8-H21 -25°; hydrogen bond O8-H···O3 1.86 Å", "delta_e_kj_per_mol": 0.0}
{"conformer": "2", "shape": "C1-C2-N4-C5 -178°; C2-N4-C5-C6 92°; N4-C5-C6-N7 -55°; C5-C6-N7-H19 -25°; C5-C6-O8-H21 -103°; hydrogen bond N7-H···O3 2.17 Å", "delta_e_kj_per_mol": 5.2}
{"conformer": "3", "shape": "C1-C2-N4-C5 178°; C2-N4-C5-C6 -85°; N4-C5-C6-N7 -54°; C5-C6-N7-H19 -111°; C5-C6-O8-H21 6°; hydrogen bond O8-H···O3 1.91 Å", "delta_e_kj_per_mol": 8.0}
{"conformer": "4", "shape": "C1-C2-N4-C5 178°; C2-N4-C5-C6 76°; N4-C5-C6-N7 174°; C5-C6-N7-H19 57°; C5-C6-O8-H21 13°; hydrogen bond O8-H···O3 1.83 Å", "delta_e_kj_per_mol": 9.4}

### CC(=O)NC[C@@](N)(O)C(N)=O

{"conformer": "1", "shape": "C1-C2-N4-C5 -177°; C2-N4-C5-C6 -110°; N4-C5-C6-N7 -178°; C5-C6-N7-H18 -176°; C5-C6-O8-H20 158°; hydrogen bond O8-H···O11 2.11 Å; hydrogen bond N10-H···O3 1.96 Å", "delta_e_kj_per_mol": 0.0}
{"conformer": "2", "shape": "C1-C2-N4-C5 176°; C2-N4-C5-C6 77°; N4-C5-C6-N7 170°; C5-C6-N7-H18 158°; C5-C6-O8-H20 12°; hydrogen bond O8-H···O3 1.80 Å", "delta_e_kj_per_mol": 2.3}
{"conformer": "3", "shape": "C1-C2-N4-C5 -180°; C2-N4-C5-C6 90°; N4-C5-C6-N7 -76°; C5-C6-N7-H18 151°; C5-C6-O8-H20 99°; hydrogen bond N7-H···O3 2.17 Å; hydrogen bond O8-H···O11 2.00 Å", "delta_e_kj_per_mol": 3.2}
{"conformer": "4", "shape": "C1-C2-N4-C5 -179°; C2-N4-C5-C6 -77°; N4-C5-C6-N7 -52°; C5-C6-N7-H18 -86°; C5-C6-O8-H20 -14°; hydrogen bond O8-H···O3 1.78 Å", "delta_e_kj_per_mol": 4.6}
{"conformer": "5", "shape": "C1-C2-N4-C5 -179°; C2-N4-C5-C6 -77°; N4-C5-C6-N7 -53°; C5-C6-N7-H18 -86°; C5-C6-O8-H20 -13°; hydrogen bond O8-H···O3 1.79 Å", "delta_e_kj_per_mol": 6.0}